# Bonds broken and formed, calculated (gas phase, 298.15 K, bond dissociation enthalpies in kcal/mol, from a machine-learned potential, ±0.6 kcal/mol)

NC(=O)c1cc(-c2ccccc2)[nH]n1 + bromine (BrBr) -> NC(=O)c1cc(Br)[nH]n1 + bromobenzene (Brc1ccccc1)
Broken: C-C in NC(=O)c1cc(-c2ccccc2)[nH]n1 126.2, Br-Br in bromine (BrBr) 46.0
Formed: C-Br in NC(=O)c1cc(Br)[nH]n1 85.9, C-Br in bromobenzene (Brc1ccccc1) 82.1
ΔH = 172.2 - 168.0 = 4.2 kcal/mol

CCCOC(=O)C(C)O + hydrogen chloride (Cl) -> chloromethane (CCl) + CCCOC(=O)CO
Broken: C-C in CCCOC(=O)C(C)O 76.5, Cl-H in hydrogen chloride (Cl) 103.0
Formed: C-Cl in chloromethane (CCl) 83.6, C-H in CCCOC(=O)CO 84.8
ΔH = 179.5 - 168.4 = 11.1 kcal/mol